Computed reaction thermochemistry (gas phase, 298.15 K, ±2 to 4 kJ/mol)

reaction: type, ΔH (kJ/mol)
FC(Cl)c1ccc(Cl)cc1 + Cl ⇌ FCc1ccc(Cl)cc1 + ClCl: reverse of the chlorination of a saturated carbon, 127
O=[N+]([O-])c1cc(CF)ccc1Cl + O ⇌ FCc1ccc(Cl)cc1 + O[N+](=O)[O-]: reverse of the nitration of the aromatic ring with nitric acid, 96
FCc1ccc(Cl)c(Cl)c1 + Cl ⇌ FCc1ccc(Cl)cc1 + ClCl: reverse of the chlorination of the aromatic ring, 113
FCc1ccc(Cl)cc1Cl + Cl ⇌ FCc1ccc(Cl)cc1 + ClCl: reverse of the chlorination of the aromatic ring, 123
CC(=O)Oc1ccccc1C(C)Br ⇌ C=Cc1ccccc1OC(C)=O + Br: reverse of the addition of hydrogen bromide to the C=C bond, 72
CC(=O)Oc1ccccc1CCCl ⇌ C=Cc1ccccc1OC(C)=O + Cl: reverse of the addition of hydrogen chloride to the C=C bond, 60
CC(=O)Oc1ccccc1C(C)Cl ⇌ C=Cc1ccccc1OC(C)=O + Cl: reverse of the addition of hydrogen chloride to the C=C bond, 63
C=Cc1cc([N+](=O)[O-])ccc1OC(C)=O + O ⇌ C=Cc1ccccc1OC(C)=O + O[N+](=O)[O-]: reverse of the nitration of the aromatic ring with nitric acid, 127
CNC(=O)c1cccc2ccc(S(C)(=O)=O)cc12 + O ⇌ CS(=O)(=O)c1ccc2cccc(C(=O)O)c2c1 + CN: reverse of the condensation of the acid with methylamine, 29
CS(=O)(=O)c1ccc2c([N+](=O)[O-])ccc(C(=O)O)c2c1 + O ⇌ CS(=O)(=O)c1ccc2cccc(C(=O)O)c2c1 + O[N+](=O)[O-]: reverse of the nitration of the aromatic ring with nitric acid, 100
CS(=O)(=O)c1ccc2c(Cl)ccc(C(=O)O)c2c1 + Cl ⇌ CS(=O)(=O)c1ccc2cccc(C(=O)O)c2c1 + ClCl: reverse of the chlorination of the aromatic ring, 119
O=C(O)c1cccc2ccc(S(=O)(=O)CCl)cc12 + Cl ⇌ CS(=O)(=O)c1ccc2cccc(C(=O)O)c2c1 + ClCl: reverse of the chlorination of a saturated carbon, 98
COCNc1cc(O)ccc1[N+](=O)[O-] + O ⇌ COCNc1cccc(O)c1 + O[N+](=O)[O-]: reverse of the nitration of the aromatic ring with nitric acid, 143
COCNc1cc(O)ccc1Cl + Cl ⇌ COCNc1cccc(O)c1 + ClCl: reverse of the chlorination of the aromatic ring, 128
Oc1cccc(NCOCCl)c1 + Cl ⇌ COCNc1cccc(O)c1 + ClCl: reverse of the chlorination of a saturated carbon, 136
COCNc1ccc(Cl)c(O)c1 + Cl ⇌ COCNc1cccc(O)c1 + ClCl: reverse of the chlorination of the aromatic ring, 128
OC1CCN(C(F)(F)F)C(Cl)C1 + Cl ⇌ OC1CCN(C(F)(F)F)CC1 + ClCl: reverse of the chlorination of a saturated carbon, 132
FC(F)(F)N1CC=CCC1 + O ⇌ OC1CCN(C(F)(F)F)CC1: reverse of the loss of water, -46
OC1CCN(C(F)(F)F)CC1Cl + Cl ⇌ OC1CCN(C(F)(F)F)CC1 + ClCl: reverse of the chlorination of a saturated carbon, 133
O=C1CCN(C(F)(F)F)CC1 + [H][H] ⇌ OC1CCN(C(F)(F)F)CC1: reverse of the loss of hydrogen from the alcohol, -67
COc1cc([N+](=O)[O-])c(C(=O)O)c(C(F)(F)F)c1 + O ⇌ COc1ccc(C(=O)O)c(C(F)(F)F)c1 + O[N+](=O)[O-]: reverse of the nitration of the aromatic ring with nitric acid, 99
COc1ccc(C(=O)O)c(C)c1 + FC(F)F ⇌ COc1ccc(C(=O)O)c(C(F)(F)F)c1 + C: reverse of the exchange of groups with methane, 2
COC(=O)c1ccc(OC)cc1C(F)(F)F + O ⇌ COc1ccc(C(=O)O)c(C(F)(F)F)c1 + CO: reverse of the esterification with methanol, 24
COc1ccc(C(=O)O)c(C(F)(F)F)c1Cl + Cl ⇌ COc1ccc(C(=O)O)c(C(F)(F)F)c1 + ClCl: reverse of the chlorination of the aromatic ring, 87
N#CCCCCO + O ⇌ N#CCCCCOO + [H][H]: reverse of the reduction of the hydroperoxide with hydrogen, 307
NC(=O)CCCCOO ⇌ N#CCCCCOO + O: reverse of the addition of water to the C≡N bond, 75
CCC#N + CCCOO ⇌ N#CCCCCOO + C: reverse of the exchange of groups with methane, -22
N#CCCCCO + CS(C)=O ⇌ N#CCCCCOO + CSC: reverse of the oxidation of dimethyl sulfide by the hydroperoxide, 180
C#N + CON1CCOC(C)C1 ⇌ CON1CCOC(C#N)C1 + C: reverse of the exchange of groups with methane, -13
CON1CCOC(C(N)=O)C1 ⇌ CON1CCOC(C#N)C1 + O: reverse of the addition of water to the C≡N bond, 97
CON1CC(C#N)OCC1Cl + Cl ⇌ CON1CCOC(C#N)C1 + ClCl: reverse of the chlorination of a saturated carbon, 124
CON1CCOC(Cl)(C#N)C1 + Cl ⇌ CON1CCOC(C#N)C1 + ClCl: reverse of the chlorination of a saturated carbon, 113
CC(=O)NC1(C)C=CCCC1 ⇌ C=CC=C(C)NC(C)=O + C=C: reverse of the Diels-Alder reaction with ethylene, 164
C=CC=C(CCl)NC(C)=O + Cl ⇌ C=CC=C(C)NC(C)=O + ClCl: reverse of the chlorination of a saturated carbon, 116
C=CC=C(C)N + CC(=O)O ⇌ C=CC=C(C)NC(C)=O + O: reverse of the hydrolysis of the C(=O)-N bond, 1
CC(=O)OCCC1CC=CCC1 ⇌ C=CCCOC(C)=O + C=CC=C: reverse of the Diels-Alder reaction with 1,3-butadiene, 166
CC(=O)OCCC(C)Cl ⇌ C=CCCOC(C)=O + Cl: reverse of the addition of hydrogen chloride to the C=C bond, 77
CC(=O)OCCCCO ⇌ C=CCCOC(C)=O + O: reverse of the addition of water to the C=C bond, 37
CCCCOC(C)=O ⇌ C=CCCOC(C)=O + [H][H]: reverse of the hydrogenation of the C=C bond, 127
O=[N+]([O-])c1ccc(CC2COC([N+](=O)[O-])C2)cc1 + O ⇌ O=[N+]([O-])C1CC(Cc2ccccc2)CO1 + O[N+](=O)[O-]: reverse of the nitration of the aromatic ring with nitric acid, 126
O=[N+]([O-])C1CC(Cc2ccccc2Cl)CO1 + Cl ⇌ O=[N+]([O-])C1CC(Cc2ccccc2)CO1 + ClCl: reverse of the chlorination of the aromatic ring, 125
O=[N+]([O-])c1cccc(CC2COC([N+](=O)[O-])C2)c1 + O ⇌ O=[N+]([O-])C1CC(Cc2ccccc2)CO1 + O[N+](=O)[O-]: reverse of the nitration of the aromatic ring with nitric acid, 126
NC1CC(Cc2ccccc2)CO1 + 2 O ⇌ O=[N+]([O-])C1CC(Cc2ccccc2)CO1 + 3 [H][H]: reverse of the reduction of the nitro group with hydrogen, 445
NC(Cl)C(=O)C=CCC(=O)O + Cl ⇌ NCC(=O)C=CCC(=O)O + ClCl: reverse of the chlorination of a saturated carbon, 137
NCC(O)C=CCC(=O)O ⇌ NCC(=O)C=CCC(=O)O + [H][H]: reverse of the hydrogenation of the C=O bond, 60
NCC(=O)C(O)CCC(=O)O ⇌ NCC(=O)C=CCC(=O)O + O: reverse of the addition of water to the C=C bond, 44
CC=CC(=O)CN + O=C=O ⇌ NCC(=O)C=CCC(=O)O: reverse of the loss of carbon dioxide, 36